**Bond strengths, calculated (gas phase, 298.15 K, from a machine-learned potential, ±2 kJ/mol)**

**CCCC(=O)c1cccc([N+](=O)[O-])c1**

{"bond": "C-N", "radicals_formed": "CCCC(=O)c1c[c]ccc1 + O=[N+][O-]", "bond_dissociation_enthalpy_kj_per_mol": 306}
{"bond": "C-C", "radicals_formed": "[CH2]C (ethyl radical) + [CH2]C(=O)c1cccc([N+](=O)[O-])c1", "bond_dissociation_enthalpy_kj_per_mol": 350}
{"bond": "C-C", "radicals_formed": "[CH2]CC + O=[C]c1cccc([N+](=O)[O-])c1", "bond_dissociation_enthalpy_kj_per_mol": 359}
{"bond": "C-C", "radicals_formed": "[CH3] (methyl radical) + [CH2]CC(=O)c1cccc([N+](=O)[O-])c1", "bond_dissociation_enthalpy_kj_per_mol": 376}
{"bond": "C-H", "radicals_formed": "CC[CH]C(=O)c1cccc([N+](=O)[O-])c1 + [H] (hydrogen atom)", "bond_dissociation_enthalpy_kj_per_mol": 384}
{"bond": "C-C", "radicals_formed": "CCC[C]=O + O=[N+]([O-])c1c[c]ccc1", "bond_dissociation_enthalpy_kj_per_mol": 410}
{"bond": "C-H", "radicals_formed": "C[CH]CC(=O)c1cccc([N+](=O)[O-])c1 + [H] (hydrogen atom)", "bond_dissociation_enthalpy_kj_per_mol": 413}
{"bond": "C-H", "radicals_formed": "[CH2]CCC(=O)c1cccc([N+](=O)[O-])c1 + [H] (hydrogen atom)", "bond_dissociation_enthalpy_kj_per_mol": 425}
{"bond": "C-H", "radicals_formed": "CCCC(=O)c1[c]ccc([N+](=O)[O-])c1 + [H] (hydrogen atom)", "bond_dissociation_enthalpy_kj_per_mol": 473}
{"bond": "C-H", "radicals_formed": "CCCC(=O)c1c[c]cc([N+](=O)[O-])c1 + [H] (hydrogen atom)", "bond_dissociation_enthalpy_kj_per_mol": 475}
{"bond": "C-H", "radicals_formed": "CCCC(=O)c1[c]c([N+](=O)[O-])ccc1 + [H] (hydrogen atom)", "bond_dissociation_enthalpy_kj_per_mol": 479}
{"bond": "C-H", "radicals_formed": "CCCC(=O)c1cc[c]c([N+](=O)[O-])c1 + [H] (hydrogen atom)", "bond_dissociation_enthalpy_kj_per_mol": 484}

**CN(C)C1C=CNC=C1**

{"bond": "C-N", "radicals_formed": "C[N]C + [CH]1C=CNC=C1", "bond_dissociation_enthalpy_kj_per_mol": 223}
{"bond": "C-H", "radicals_formed": "CN(C)[C]1C=CNC=C1 + [H] (hydrogen atom)", "bond_dissociation_enthalpy_kj_per_mol": 311}
{"bond": "C-N", "radicals_formed": "[CH3] (methyl radical) + C[N]C1C=CNC=C1", "bond_dissociation_enthalpy_kj_per_mol": 334}
{"bond": "N-H", "radicals_formed": "CN(C)C1C=C[N]C=C1 + [H] (hydrogen atom)", "bond_dissociation_enthalpy_kj_per_mol": 352}
{"bond": "C-H", "radicals_formed": "[CH2]N(C)C1C=CNC=C1 + [H] (hydrogen atom)", "bond_dissociation_enthalpy_kj_per_mol": 381}
{"bond": "C-H", "radicals_formed": "CN(C)C1C=[C]NC=C1 + [H] (hydrogen atom)", "bond_dissociation_enthalpy_kj_per_mol": 464}
{"bond": "C-H", "radicals_formed": "CN(C)C1[C]=CNC=C1 + [H] (hydrogen atom)", "bond_dissociation_enthalpy_kj_per_mol": 470}

**Fc1cc2cccc(Br)c2[nH]1**

{"bond": "C-Br", "radicals_formed": "Fc1cc2ccc[c]c2[nH]1 + [Br] (bromine atom)", "bond_dissociation_enthalpy_kj_per_mol": 353}
{"bond": "N-H", "radicals_formed": "FC1=Cc2cccc(Br)c2[N]1 + [H] (hydrogen atom)", "bond_dissociation_enthalpy_kj_per_mol": 372}
{"bond": "C-H", "radicals_formed": "Fc1cc2c[c]cc(Br)c2[nH]1 + [H] (hydrogen atom)", "bond_dissociation_enthalpy_kj_per_mol": 473}
{"bond": "C-H", "radicals_formed": "Fc1cc2[c]ccc(Br)c2[nH]1 + [H] (hydrogen atom)", "bond_dissociation_enthalpy_kj_per_mol": 476}
{"bond": "C-H", "radicals_formed": "Fc1cc2cc[c]c(Br)c2[nH]1 + [H] (hydrogen atom)", "bond_dissociation_enthalpy_kj_per_mol": 479}
{"bond": "C-H", "radicals_formed": "Fc1[c]c2cccc(Br)c2[nH]1 + [H] (hydrogen atom)", "bond_dissociation_enthalpy_kj_per_mol": 510}
{"bond": "C-F", "radicals_formed": "[F] (fluorine atom) + Brc1cccc2c[c][nH]c12", "bond_dissociation_enthalpy_kj_per_mol": 543}